Conformers of CO[C@H]1C[C@H](N)SC[C@H](F)C[C@H]1F, computed (isolated molecules, atoms numbered as in the SMILES, hydrogens last, machine-learned potential, ±0.004 eV)

conformer	shape	ΔE (eV)
1	C1-O2-C3-C4 150°; C4-C5-N6-H21 -56°	0.000
2	C1-O2-C3-C4 162°; C4-C5-N6-H21 -53°	0.007
3	C1-O2-C3-C4 151°; C4-C5-N6-H21 180°	0.037
4	C1-O2-C3-C4 78°; C4-C5-N6-H21 -63°	0.070
5	C1-O2-C3-C4 77°; C4-C5-N6-H21 -69°	0.071